Bond strengths (calculated, gas phase, 298.15 K, ±2 kJ/mol)

**CCCC(CC(=O)OC)C(=O)OC**

bond: radicals formed | bond dissociation enthalpy (kJ/mol)
- C-C: methyl radical ([CH3]) + [CH2]CC(CC(=O)OC)C(=O)OC | 376
- C-C: ethyl radical ([CH2]C) + [CH2]C(CC(=O)OC)C(=O)OC | 372
- C-C: [CH2]CC + COC(=O)[CH]CC(=O)OC | 355
- C-C: CCC[CH]C(=O)OC + [CH2]C(=O)OC | 334
- C-C: [CH2]C(CCC)C(=O)OC + CO[C]=O | 396
- C-O: CCCC(C[C]=O)C(=O)OC + methoxy radical (C[O]) | 421
- C-O: CCCC(CC([O])=O)C(=O)OC + methyl radical ([CH3]) | 370
- C-C: CCC[CH]CC(=O)OC + CO[C]=O | 391
- C-O: CCCC([C]=O)CC(=O)OC + methoxy radical (C[O]) | 422
- C-O: CCCC(CC(=O)OC)C([O])=O + methyl radical ([CH3]) | 369
- C-H: [CH2]CCC(CC(=O)OC)C(=O)OC + hydrogen atom ([H]) | 425
- C-H: C[CH]CC(CC(=O)OC)C(=O)OC + hydrogen atom ([H]) | 411
- C-H: CC[CH]C(CC(=O)OC)C(=O)OC + hydrogen atom ([H]) | 415
- C-H: CCC[C](CC(=O)OC)C(=O)OC + hydrogen atom ([H]) | 387
- C-H: CCCC([CH]C(=O)OC)C(=O)OC + hydrogen atom ([H]) | 399
- C-H: [CH2]OC(=O)CC(CCC)C(=O)OC + hydrogen atom ([H]) | 417
- C-H: [CH2]OC(=O)C(CCC)CC(=O)OC + hydrogen atom ([H]) | 415

**O=Cc1cc(Cc2ccccc2)oc1C(=O)O**

- C-C: formyl radical ([CH]=O) + O=C(O)c1[c]cc(Cc2ccccc2)o1 | 442
- C-C: O=Cc1c[c]oc1C(=O)O + benzyl radical ([CH2]c1ccccc1) | 427
- C-C: [CH2]c1cc(C=O)c(C(=O)O)o1 + phenyl radical ([c]1ccccc1) | 372
- C-C: O=Cc1[c]oc(Cc2ccccc2)c1 + O=[C]O | 468
- C-O: O=[C]c1oc(Cc2ccccc2)cc1C=O + hydroxyl radical ([OH]) | 457
- C-H: O=[C]c1cc(Cc2ccccc2)oc1C(=O)O + hydrogen atom ([H]) | 392
- C-H: O=Cc1[c]c(Cc2ccccc2)oc1C(=O)O + hydrogen atom ([H]) | 507
- C-H: O=Cc1cc([CH]c2ccccc2)oc1C(=O)O + hydrogen atom ([H]) | 338
- C-H: O=Cc1cc(Cc2[c]cccc2)oc1C(=O)O + hydrogen atom ([H]) | 473
- C-H: O=Cc1cc(Cc2c[c]ccc2)oc1C(=O)O + hydrogen atom ([H]) | 472
- C-H: O=Cc1cc(Cc2cc[c]cc2)oc1C(=O)O + hydrogen atom ([H]) | 473
- O-H: [O]C(=O)c1oc(Cc2ccccc2)cc1C=O + hydrogen atom ([H]) | 466

**CC(C)CNC(=O)OCC(C)C**

- C-C: methyl radical ([CH3]) + C[CH]CNC(=O)OCC(C)C | 375
- C-C: isopropyl radical (C[CH]C) + [CH2]NC(=O)OCC(C)C | 346
- C-N: [CH2]C(C)C + CC(C)COC([NH])=O | 405
- C-N: CC(C)C[NH] + CC(C)CO[C]=O | 425
- C-O: CC(C)CN[C]=O + CC(C)C[O] | 416
- C-O: CC(C)CNC([O])=O + [CH2]C(C)C | 376
- C-C: [CH2]OC(=O)NCC(C)C + isopropyl radical (C[CH]C) | 369
- C-C: C[CH]COC(=O)NCC(C)C + methyl radical ([CH3]) | 374
- C-H: [CH2]C(C)CNC(=O)OCC(C)C + hydrogen atom ([H]) | 426
- C-H: C[C](C)CNC(=O)OCC(C)C + hydrogen atom ([H]) | 408
- C-H: CC(C)[CH]NC(=O)OCC(C)C + hydrogen atom ([H]) | 396
- N-H: CC(C)C[N]C(=O)OCC(C)C + hydrogen atom ([H]) | 449
- C-H: CC(C)[CH]OC(=O)NCC(C)C + hydrogen atom ([H]) | 411
- C-H: C[C](C)COC(=O)NCC(C)C + hydrogen atom ([H]) | 406
- C-H: [CH2]C(C)COC(=O)NCC(C)C + hydrogen atom ([H]) | 426